# Bond lengths and angles (calculated, isolated molecules, atoms numbered as in the SMILES, hydrogens last)

## Fc1ccc(CSCC2CCC2)cc1

| bond | length (Å) |
| --- | --- |
| F1-C2 | 1.344 |
| C2:C3 | 1.385 |
| C3:C4 | 1.387 |
| C4:C5 | 1.397 |
| C5-C6 | 1.501 |
| C6-S7 | 1.816 |
| S7-C8 | 1.808 |
| C8-C9 | 1.510 |
| C9-C10 | 1.548 |
| C10-C11 | 1.544 |
| C11-C12 | 1.545 |
| C5:C13 | 1.392 |
| C13:C14 | 1.393 |
| C14:C2 | 1.380 |
| C12-C9 | 1.543 |

| angle | value (degrees) |
| --- | --- |
| F1-C2-C3 | 118.7 |
| F1-C2-C14 | 119.0 |
| C3-C2-C14 | 122.2 |
| C2-C3-C4 | 118.5 |
| C3-C4-C5 | 121.0 |
| C4-C5-C6 | 120.5 |
| C4-C5-C13 | 118.7 |
| C6-C5-C13 | 120.8 |
| C5-C6-S7 | 113.3 |
| C6-S7-C8 | 100.3 |
| S7-C8-C9 | 114.0 |
| C8-C9-C10 | 118.1 |
| C8-C9-C12 | 118.8 |
| C10-C9-C12 | 88.3 |

## Fc1ccc(CSC[SiH3])cc1

| bond | length (Å) |
| --- | --- |
| F1-C2 | 1.343 |
| C2:C3 | 1.380 |
| C3:C4 | 1.393 |
| C4:C5 | 1.392 |
| C5-C6 | 1.499 |
| C6-S7 | 1.817 |
| S7-C8 | 1.799 |
| C8-Si9 | 1.876 |
| C5:C10 | 1.396 |
| C10:C11 | 1.387 |
| C11:C2 | 1.385 |

| angle | value (degrees) |
| --- | --- |
| F1-C2-C3 | 119.0 |
| F1-C2-C11 | 118.8 |
| C3-C2-C11 | 122.3 |
| C2-C3-C4 | 118.3 |
| C3-C4-C5 | 121.2 |
| C4-C5-C6 | 120.6 |
| C4-C5-C10 | 118.7 |
| C6-C5-C10 | 120.6 |
| C5-C6-S7 | 113.4 |
| C6-S7-C8 | 100.2 |
| S7-C8-Si9 | 110.4 |
| C5-C10-C11 | 121.0 |
| C10-C11-C2 | 118.5 |

## Fc1ccc(CSCc2ccccc2)cc1

| bond | length (Å) |
| --- | --- |
| F1-C2 | 1.344 |
| C2:C3 | 1.380 |
| C3:C4 | 1.393 |
| C4:C5 | 1.392 |
| C5-C6 | 1.503 |
| C6-S7 | 1.811 |
| S7-C8 | 1.811 |
| C8-C9 | 1.504 |
| C9:C10 | 1.393 |
| C10:C11 | 1.393 |
| C11:C12 | 1.389 |
| C12:C13 | 1.393 |
| C13:C14 | 1.388 |
| C5:C15 | 1.396 |
| C15:C16 | 1.388 |
| C16:C2 | 1.385 |
| C14:C9 | 1.396 |

| angle | value (degrees) |
| --- | --- |
| F1-C2-C3 | 119.0 |
| F1-C2-C16 | 118.8 |
| C3-C2-C16 | 122.2 |
| C2-C3-C4 | 118.4 |
| C3-C4-C5 | 121.1 |
| C4-C5-C6 | 120.5 |
| C4-C5-C15 | 118.8 |
| C6-C5-C15 | 120.8 |
| C5-C6-S7 | 114.0 |
| C6-S7-C8 | 99.4 |
| S7-C8-C9 | 114.0 |
| C8-C9-C10 | 120.3 |
| C8-C9-C14 | 120.8 |
| C10-C9-C14 | 118.9 |